## Conformers of CC(=O)NCC(=O)SCc1ccc(F)cc1, computed (gas phase, atoms numbered as in the SMILES, hydrogens last, ±0.4 kJ/mol)

{"conformer": "1", "shape": "C1-C2-N4-C5 -168°; C2-N4-C5-C6 93°; N4-C5-C6-O7 20°; C5-C6-S8-C9 -172°; C6-S8-C9-C10 84°", "delta_e_kj_per_mol": 0.00}
{"conformer": "2", "shape": "C1-C2-N4-C5 -176°; C2-N4-C5-C6 173°; N4-C5-C6-O7 -1°; C5-C6-S8-C9 180°; C6-S8-C9-C10 179°", "delta_e_kj_per_mol": 1.21}
{"conformer": "3", "shape": "C1-C2-N4-C5 170°; C2-N4-C5-C6 -96°; N4-C5-C6-O7 -15°; C5-C6-S8-C9 178°; C6-S8-C9-C10 91°", "delta_e_kj_per_mol": 1.21}
{"conformer": "4", "shape": "C1-C2-N4-C5 178°; C2-N4-C5-C6 -98°; N4-C5-C6-O7 -176°; C5-C6-S8-C9 179°; C6-S8-C9-C10 177°", "delta_e_kj_per_mol": 1.84}
{"conformer": "5", "shape": "C1-C2-N4-C5 169°; C2-N4-C5-C6 -84°; N4-C5-C6-O7 -16°; C5-C6-S8-C9 177°; C6-S8-C9-C10 174°", "delta_e_kj_per_mol": 3.95}